**Bond lengths and angles, calculated (gas phase, atoms numbered as in the SMILES, hydrogens last)**

**C#C[C@]1(NC)C[C@H]([N+](=O)[O-])[C@]1(NN)OCCCl**

bond	length (Å)
C1#C2	1.206
C2-C3	1.461
C3-N4	1.461
N4-C5	1.462
C3-C6	1.552
C6-C7	1.521
C7-N8	1.486
N8=O9	1.216
N8-O10	1.226
C7-C11	1.562
C11-N12	1.428
N12-N13	1.430
C11-O14	1.391
O14-C15	1.422
C15-C16	1.504
C16-Cl17	1.782
C11-C3	1.584

angle	value (degrees)
C1-C2-C3	176.6
C2-C3-N4	113.3
C2-C3-C6	115.3
C2-C3-C11	117.6
N4-C3-C6	111.3
N4-C3-C11	109.1
C6-C3-C11	87.7
C3-N4-C5	113.7
C3-C6-C7	89.4
C6-C7-N8	117.8
C6-C7-C11	89.6
N8-C7-C11	115.6
C7-N8-O9	119.0
C7-N8-O10	115.8

**C#C[C@]1(NC)C[C@H]([N+](=O)[O-])[C@@]1(NN)OCCCl**

bond	length (Å)
C1#C2	1.207
C2-C3	1.462
C3-N4	1.453
N4-C5	1.458
C3-C6	1.550
C6-C7	1.527
C7-N8	1.487
N8=O9	1.225
N8-O10	1.217
C7-C11	1.552
C11-N12	1.426
N12-N13	1.422
C11-O14	1.404
O14-C15	1.417
C15-C16	1.511
C16-Cl17	1.789
C11-C3	1.567

angle	value (degrees)
C1-C2-C3	177.7
C2-C3-N4	114.4
C2-C3-C6	118.0
C2-C3-C11	116.4
N4-C3-C6	109.9
N4-C3-C11	107.6
C6-C3-C11	87.3
C3-N4-C5	114.0
C3-C6-C7	87.7
C6-C7-N8	118.8
C6-C7-C11	88.7
N8-C7-C11	117.8
C7-N8-O9	116.0
C7-N8-O10	118.7

**C#C[C@]1(NC)C[C@H]2[C@H]3CCCC[C@@H]3CN[C@@]21CN**

bond	length (Å)
C1#C2	1.207
C2-C3	1.470
C3-N4	1.438
N4-C5	1.447
C3-C6	1.591
C6-C7	1.539
C7-C8	1.518
C8-C9	1.521
C9-C10	1.532
C10-C11	1.532
C11-C12	1.533
C12-C13	1.521
C13-C14	1.531
C14-N15	1.488
N15-C16	1.464
C16-C17	1.536
C17-N18	1.462
C16-C3	1.581
C16-C7	1.526
C13-C8	1.549

angle	value (degrees)
C1-C2-C3	179.2
C2-C3-N4	108.9
C2-C3-C6	109.1
C2-C3-C16	110.6
N4-C3-C6	122.0
N4-C3-C16	118.5
C6-C3-C16	85.8
C3-N4-C5	114.3
C3-C6-C7	85.4
C6-C7-C8	137.1
C6-C7-C16	89.6
C8-C7-C16	116.0
C7-C8-C9	122.1
C7-C8-C13	105.2